Reaction enthalpies from bond strengths (computed, gas phase, 298.15 K, bond dissociation enthalpies in kJ/mol, ±2 kJ/mol):

NCCOC(=O)C(N)c1ccccc1 + C -> CCOC(=O)C(N)c1ccccc1 + CN; broken C-C in NCCOC(=O)C(N)c1ccccc1 350.3, C-H in C 438.0; formed C-C in CCOC(=O)C(N)c1ccccc1 379.7, C-H in CN 387.8; ΔH 788.3 - 767.5 = 20.8 kJ/mol

CC(=O)Cc1ccc(P(C)C)cc1 + S -> CC(=O)Cc1ccc(S)cc1 + CPC; broken C-P in CC(=O)Cc1ccc(P(C)C)cc1 357.5, S-H in S 380.5; formed C-S in CC(=O)Cc1ccc(S)cc1 367.7, P-H in CPC 335.3; ΔH 738.0 - 703.0 = 35.0 kJ/mol